## Proton affinities of CC(C)(C)C1CC(Br)CCC1S (calculated, gas phase, 298.15 K, ±2 kJ/mol)

{"ion_formed": "CC(C)(C)C1CC(Br)CCC1[SH2+]", "atom": "S", "proton_affinity_kj_per_mol": 811.3}